**Tautomers (computed, isolated molecules, 298.15 K, machine-learned potential, ±1.9 kJ/mol)**

{"tautomer_a": "CC(=O)OC(CCO)CP(C)C", "tautomer_b": "C=C(O)OC(CCO)CP(C)C", "delta_h_a_to_b_kj_per_mol": 123.7, "delta_g_a_to_b_kj_per_mol": 123.6}
{"tautomer_a": "O=[N+]([O-])C(c1ccccc1)c1cccs1", "tautomer_b": "[O-][N+](O)=C(c1ccccc1)c1cccs1", "delta_h_a_to_b_kj_per_mol": 22.4, "delta_g_a_to_b_kj_per_mol": 22.9}
{"tautomer_a": "CC(=O)CC(=O)CC(=O)O", "tautomer_b": "CC(=O)C=C(O)C=C(O)O", "delta_h_a_to_b_kj_per_mol": 34.8, "delta_g_a_to_b_kj_per_mol": 39.9}
{"tautomer_a": "CC(=O)CC(=O)CC(=O)O", "tautomer_b": "CC(=O)CC(O)=CC(=O)O", "delta_h_a_to_b_kj_per_mol": -3.8, "delta_g_a_to_b_kj_per_mol": -0.6}
{"tautomer_a": "CC(=O)CC(=O)CC(=O)O", "tautomer_b": "CC(=O)C=C(O)CC(=O)O", "delta_h_a_to_b_kj_per_mol": -6.1, "delta_g_a_to_b_kj_per_mol": -4.7}
{"tautomer_a": "CC(=O)CC(=O)CC(=O)O", "tautomer_b": "CC(=O)CC(=O)C=C(O)O", "delta_h_a_to_b_kj_per_mol": 23.4, "delta_g_a_to_b_kj_per_mol": 26.7}